Calculated reaction enthalpies from bond strengths (gas phase, 298.15 K, bond dissociation enthalpies in kJ/mol, ±3 kJ/mol)

CC(=O)c1ccc2cc(C(C)(C)C)oc2c1 + [H][H] (hydrogen) -> CC=O (acetaldehyde) + CC(C)(C)c1cc2ccccc2o1; broken C-C in CC(=O)c1ccc2cc(C(C)(C)C)oc2c1 414, H-H in [H][H] (hydrogen) 435; formed C-H in CC=O (acetaldehyde) 373, C-H in CC(C)(C)c1cc2ccccc2o1 473; ΔH 849 - 846 = 3 kJ/mol